## Geometry of O=C(O)[C@@]1(NC(Br)(Br)c2c[nH]c(S)n2)CS[C@H]2CC[C@H]21, C11H13Br2N3O2S2, calculated (isolated molecules, Å, at the energy minimum)

Rotational constants (GHz): 0.267, 0.150, 0.137

33
C11H13Br2N3O2S2
O 3.1275 -0.5504 -0.8194
C 1.9318 -0.4396 -0.8485
O 1.1717 -0.9333 -1.8450
C 1.0833 0.3837 0.1276
N -0.2368 -0.1889 0.3473
C -0.5113 -1.3021 1.1317
Br 0.9136 -2.7479 1.0355
Br -0.6601 -0.8937 3.0580
C -1.7906 -1.9264 0.6848
C -2.6674 -2.7187 1.3759
N -3.6247 -3.0609 0.4617
C -3.3070 -2.4661 -0.7209
S -4.3366 -2.6156 -2.1289
N -2.2017 -1.7653 -0.6141
C 1.8591 0.6842 1.4057
S 1.1782 2.2197 2.0943
C 0.5657 2.8461 0.5079
C 1.5194 3.7831 -0.2674
C 2.0747 2.5550 -1.0240
C 0.8481 1.7438 -0.5412
H 1.7708 -1.4067 -2.4359
H -0.7594 -0.2674 -0.5200
H -2.6875 -3.0482 2.3974
H -4.4242 -3.6493 0.6144
H -3.5107 -3.4136 -2.8167
H 2.9094 0.7974 1.1547
H 1.7697 -0.1055 2.1463
H -0.4618 3.1742 0.6385
H 2.2196 4.3628 0.3273
H 0.9618 4.4484 -0.9262
H 3.0050 2.1872 -0.5963
H 2.1967 2.6461 -2.1002
H 0.0737 1.6681 -1.3044